Calculated enthalpies of isomers (isolated molecules, 298.15 K, machine-learned potential, ±0.3 kcal/mol)

C11H17FN6O4S:

{"isomer": "NN[C@@H]1C[C@](NS(=O)(=O)c2ccccc2)(N(O)C(N)=O)[C@H](F)N1", "enthalpy_above_the_lowest_of_these_kcal_per_mol": 0.0}
{"isomer": "NN[C@@H]1C[C@](NS(=O)(=O)c2ccccc2)(N(O)C(N)=O)[C@@H](F)N1", "enthalpy_above_the_lowest_of_these_kcal_per_mol": 0.1}
{"isomer": "NN[C@@H]1C[C@@](NS(=O)(=O)c2ccccc2)(N(O)C(N)=O)[C@@H](F)N1", "enthalpy_above_the_lowest_of_these_kcal_per_mol": 0.3}
{"isomer": "NN[C@@H]1C[C@@](NS(=O)(=O)c2ccccc2)(N(O)C(N)=O)[C@H](F)N1", "enthalpy_above_the_lowest_of_these_kcal_per_mol": 1.9}

C5H8BrNO2:

{"isomer": "CC(=O)NCO/C=C\\Br", "enthalpy_above_the_lowest_of_these_kcal_per_mol": 0.0}
{"isomer": "CC(=O)NCO/C=C/Br", "enthalpy_above_the_lowest_of_these_kcal_per_mol": 1.1}